# Calculated vibrations of CC(=O)C[C@H](Cl)C=O, C5H7ClO2 (isolated molecules, harmonic)

Vibrational wavenumbers, cm⁻¹: 33, 80, 110, 139, 148, 256, 279, 346, 378, 476, 578, 613, 773, 840, 878, 905, 967, 1013, 1072, 1139, 1184, 1223, 1229, 1339, 1386, 1402, 1412, 1460, 1473, 1486, 1774, 1783, 2985, 3044, 3060, 3110, 3116, 3123, 3166
Zero-point energy: 71.2 kcal/mol
Entropy at 298.15 K (vibrations below 60 cm^-1 counted as 60): 398.6 J/(mol K)
Rotational constants (GHz): 2.854, 1.041, 0.907